Bond dissociation enthalpy by substituent (computed, gas phase, 298.15 K, ±1.8 kJ/mol):

substituent: molecule; product; bond dissociation enthalpy (kJ/mol)
isopropyl: C#CC(C)CC(C)C; C#C[C](C)CC(C)C + [H]; 362
carbamoyl: C#CC(C)CC(N)=O; C#C[C](C)CC(N)=O + [H]; 362
vinyl: C#CC(C)CC=C; C#C[C](C)CC=C + [H]; 364
formyl: C#CC(C)CC=O; C#C[C](C)CC=O + [H]; 365
methoxy: C#CC(C)COC; C#C[C](C)COC + [H]; 367
carboxy: C#CC(C)CC(=O)O; C#C[C](C)CC(=O)O + [H]; 367
acetoxy: C#CC(C)COC(C)=O; C#C[C](C)COC(C)=O + [H]; 368
cyano: C#CC(C)CC#N; C#C[C](C)CC#N + [H]; 369